**Reaction enthalpies from bond strengths (computed, gas phase, 298.15 K, bond dissociation enthalpies in kJ/mol, from a machine-learned potential, ±2 kJ/mol)**

NCCC(=S)[N+](=O)[O-] + ClCl (chlorine) -> NCC(Cl)C(=S)[N+](=O)[O-] + Cl (hydrogen chloride)
Broken: C-H in NCCC(=S)[N+](=O)[O-] 339, Cl-Cl in ClCl (chlorine) 242
Formed: C-Cl in NCC(Cl)C(=S)[N+](=O)[O-] 257, H-Cl in Cl (hydrogen chloride) 431
ΔH = 581 - 688 = -107 kJ/mol

CC(=O)NCC#N + O (water) -> N#CCO + CC(N)=O (acetamide)
Broken: C-N in CC(=O)NCC#N 355, O-H in O (water) 496
Formed: C-O in N#CCO 348, N-H in CC(N)=O (acetamide) 467
ΔH = 851 - 815 = 36 kJ/mol

Cn1cnc(C(N)=O)n1 + N (ammonia) -> NC(N)=O (urea) + Cn1cncn1
Broken: C-C in Cn1cnc(C(N)=O)n1 447, N-H in N (ammonia) 449
Formed: C-N in NC(N)=O (urea) 406, C-H in Cn1cncn1 496
ΔH = 896 - 902 = -6 kJ/mol

NCCC#CC[N+](=O)[O-] + F (hydrogen fluoride) -> O=[N+]([O-])CC#CCF + CN (methylamine)
Broken: C-C in NCCC#CC[N+](=O)[O-] 310, F-H in F (hydrogen fluoride) 570
Formed: C-F in O=[N+]([O-])CC#CCF 407, C-H in CN (methylamine) 388
ΔH = 880 - 795 = 85 kJ/mol